Electron affinities of radicals, computed (gas phase, 298.15 K, ±2 kJ/mol)

radical: anion | electron affinity (kJ/mol)
- CC(=O)NCNC(=O)[C](CN)CC1CC1: CC(=O)NCNC(=O)[C-](CN)CC1CC1 | 176.4
- [CH2]C(=O)NCNC(=O)C(CN)CC1CC1: [CH2-]C(=O)NCNC(=O)C(CN)CC1CC1 | 202.1
- NC(=O)[CH]C(=O)NCC1CC1: NC(=O)[CH-]C(=O)NCC1CC1 | 241.9
- CC(C)(C)[N]C(=O)O: CC(C)(C)[N-]C(=O)O | 271.9
- CC(=O)[N]CNC(=O)C(CN)CC1CC1: CC(=O)[N-]CNC(=O)C(CN)CC1CC1 | 301.7
- NC(=O)CC(=O)[N]CC1CC1: NC(=O)CC(=O)[N-]CC1CC1 | 319.4
- CC(C)(C)NC([O])=O: CC(C)(C)NC(=O)[O-] | 320.9
- CC(=O)NC[N]C(=O)C(CN)CC1CC1: CC(=O)NC[N-]C(=O)C(CN)CC1CC1 | 331.4
- [NH]C(=O)CC(=O)NCC1CC1: [NH-]C(=O)CC(=O)NCC1CC1 | 338.2